## Geometry, computed (gas phase, Å, at the energy minimum)

### C(#Cc1cncc2cncnc12)c1nnc[nH]1, C11H6N6

Rotational constants (GHz): 1.154, 0.221, 0.185

23
C(#Cc1cncc2cncnc12)c1nnc[nH]1 C11H6N6
C -3.08 -3.96 1.64
C 0.63 1.33 -0.58
C 2.52 0.02 0.11
C 0.28 -0.91 0.41
N -0.92 -4.00 1.76
C -1.28 -2.86 1.22
C 1.56 2.31 -0.97
H 2.94 -0.89 0.54
C -1.06 2.67 -1.26
H -4.12 -4.22 1.71
H -3.17 -2.02 0.76
H 1.70 4.30 -1.83
C 1.15 0.13 -0.01
H 3.66 2.82 -1.09
N -2.64 -2.78 1.13
C 2.94 2.07 -0.79
C -0.42 -1.82 0.79
H -2.12 2.84 -1.39
N -2.08 -4.70 2.02
C 1.03 3.50 -1.52
N -0.70 1.52 -0.73
N -0.26 3.69 -1.67
N 3.41 0.96 -0.27

### C(#Cc1cnccc1/C=C/[C@@H]1CCCN1)c1ccccc1, C19H18N2

Rotational constants (GHz): 0.284, 0.222, 0.128

39
C(#Cc1cnccc1/C=C/[C@@H]1CCCN1)c1ccccc1 C19H18N2
C 3.20 0.04 -1.92
N -1.28 -4.87 1.46
C 1.85 1.91 -2.66
N 1.01 0.83 -2.14
H 1.47 2.88 -2.33
H 3.36 2.05 -1.12
H 0.11 0.79 -2.61
H 1.89 1.91 -3.76
H -0.51 2.05 0.66
H 1.79 -2.52 -1.88
C -0.26 -2.71 -0.05
C 3.23 1.57 -2.09
C -2.44 4.03 2.63
H 3.97 -0.47 -2.50
C 0.26 -1.56 -0.80
C -1.09 -2.50 1.06
H -0.21 -0.61 -0.59
H -2.22 -3.45 2.63
C 0.03 -4.03 -0.37
H -3.45 0.92 3.56
C -1.95 1.34 2.08
C -2.90 1.70 3.04
H -2.63 5.07 2.85
C -3.14 3.04 3.31
H 1.84 -0.61 -3.46
C 1.79 -0.38 -2.38
H -3.88 3.31 4.05
H -0.94 4.44 1.15
C -1.57 -3.61 1.77
C -0.49 -5.06 0.40
C -1.44 -1.18 1.48
H 4.02 1.90 -2.74
H 3.33 -0.24 -0.87
C -1.49 3.67 1.68
H 0.65 -4.27 -1.22
C -1.69 -0.03 1.78
C 1.27 -1.59 -1.67
C -1.24 2.34 1.40
H -0.26 -6.09 0.15